Geometry, computed (isolated molecules, Å, at the energy minimum)

24
C8H16
H 0.9475 -2.1008 2.3935
C 1.6284 -0.0955 2.0073
H -1.8669 2.4375 -0.4335
C 0.7294 -1.7284 0.2832
H -1.3349 -1.9178 0.9960
H -0.9975 -0.2667 -2.9225
C -1.2615 -0.2187 -0.1913
H 0.6539 0.3751 2.1340
C -1.1697 0.7178 -2.4895
C 1.4777 -1.5564 1.6083
C -0.6030 0.8008 -1.0729
H -0.3761 2.2861 0.4988
C -0.7009 -1.2908 0.3761
H 2.1792 0.0061 2.9412
H -2.3200 -0.0472 -0.0112
H 0.4685 0.6009 -1.1188
H 0.7538 -2.7822 -0.0037
H 2.1670 0.4600 1.2377
H -0.7105 1.4658 -3.1365
H 2.4634 -2.0169 1.5206
H -2.2463 0.8969 -2.4798
H -0.3340 2.9507 -1.1391
C -0.8031 2.2022 -0.5000
H 1.2557 -1.1786 -0.4979

Structure: CCC/C=C\C(C)C

18
C6H10F2
H -0.8939 3.1540 -1.9340
H 0.0466 1.8933 0.0067
H -0.2711 -2.0321 2.7667
H 1.8543 -1.2781 0.6407
H 0.4277 2.1188 -2.4665
C -0.5770 2.1183 -2.0437
C -0.1971 -0.7939 0.4591
H -1.6109 1.4164 -0.2904
H 0.8559 -0.1060 -1.2546
C 0.8609 -1.3225 1.0703
H -1.2400 1.6387 -2.7639
H -0.8102 -0.5718 -1.5606
C 0.7470 -2.0065 2.3808
H -1.1673 -0.8665 0.9439
F 1.1978 -3.2895 2.2916
C -0.1551 -0.0673 -0.8447
C -0.6027 1.3874 -0.7100
F 1.5350 -1.3926 3.3086

Structure: CCC/C=C/C(F)F

18
C6H10F2
H 1.4461 0.5595 -2.3366
H 0.7612 0.9627 2.1568
C 0.5961 -0.7200 0.8227
F -1.1301 0.1949 -2.7655
C -0.0129 0.2682 1.8224
C -0.3031 -0.7060 -2.1608
C -1.1859 1.0422 1.2390
C 1.2545 -0.0194 -0.3249
H -0.8821 1.6234 0.3692
H -1.6072 1.7280 1.9719
H 2.1334 0.5606 -0.0622
H -0.3372 -0.2853 2.7047
F 0.0859 -1.5790 -3.1333
H 1.3500 -1.3243 1.3314
H -1.9793 0.3634 0.9229
H -0.8922 -1.2586 -1.4345
H -0.1778 -1.4074 0.4818
C 0.8803 -0.0030 -1.6051

Structure: CCC/C=C\C(F)F

17
C6H10O
H -0.4467 1.7856 -0.0003
C -2.7443 1.5734 -1.2163
C -1.9805 0.4997 -0.5761
H 1.9111 0.6169 -0.0099
H 1.2793 -0.6438 -1.0468
H 3.2916 -1.4573 0.1870
H -2.2797 2.5752 -1.1581
H 1.8677 -2.3666 0.6847
H 0.2210 0.0437 1.7234
H -2.4038 -0.4966 -0.6050
O -3.8073 1.4157 -1.7756
H 2.5082 -1.0977 1.7242
H -0.4294 -1.2198 0.6877
C 1.4290 -0.3632 -0.0028
C 0.0660 -0.2474 0.6805
C 2.3276 -1.3784 0.6864
C -0.8098 0.7607 0.0170

Structure: CCC/C=C/C=O

17
C6H10O
C 0.7941 0.1774 1.4813
C -0.4012 -0.5928 0.9095
H -1.2529 0.0791 0.8166
H 0.3305 2.0826 0.5678
C 1.1682 1.3876 0.6384
H -1.9262 0.6556 -1.0525
H -0.2135 -1.5273 -2.4758
O -1.9668 0.2822 -3.0223
C -0.0666 -1.2471 -0.3938
C -0.5566 -0.9724 -1.6122
H 1.6486 -0.4978 1.5649
H 2.0103 1.9234 1.0728
H 1.4426 1.0947 -0.3744
H 0.6851 -2.0280 -0.3280
C -1.5546 0.0622 -1.9020
H 0.5476 0.4960 2.4948
H -0.6885 -1.3753 1.6150

Structure: CCC/C=C\C=O

23
C8H14O
H 1.0591 1.8794 2.9068
C 0.3638 1.9105 2.0742
H 1.8090 -0.2366 -0.3367
H -1.2713 -1.2723 0.8934
O -1.0547 0.6124 3.4836
H -0.9607 0.7811 -1.3440
C -1.3172 -0.3058 0.4012
C 1.0425 -1.0698 -2.1852
C -1.8191 0.8378 1.2359
H 0.0608 2.9419 1.8880
H -1.0368 -1.4552 -2.5678
H -2.7911 0.6022 1.6675
H 1.3177 -1.8561 -2.8897
H -1.9021 1.7334 0.6187
H -0.4235 -2.2468 -1.1236
H 1.0711 -0.1301 -2.7425
C 2.0521 -1.0259 -1.0476
C -0.3875 -1.3192 -1.6995
C -0.8568 1.0847 2.3863
H 3.0599 -0.8463 -1.4190
H 2.0583 -1.9691 -0.5001
H 0.8411 1.5445 1.1652
C -0.9148 -0.1946 -0.8650

Structure: CCC/C=C/CC(C)=O